Enthalpies of homolysis (computed, gas phase, 298.15 K, some bonds left out, ±0.5 kcal/mol)

COP(=O)(OC)C1CCCC(Cl)C1:

| bond | radicals formed | enthalpy of homolysis (kcal/mol) |
| --- | --- | --- |
| C-O | [CH3] (methyl radical) + COP([O])(=O)C1CCCC(Cl)C1 | 89.9 |
| O-P | C[O] (methoxy radical) + CO[P](=O)C1CCCC(Cl)C1 | 109.5 |
| C-P | CO[P](=O)OC + ClC1C[CH]CCC1 | 90.3 |
| C-Cl | COP(=O)(OC)C1C[CH]CCC1 + [Cl] (chlorine atom) | 86.3 |
| C-H | [CH2]OP(=O)(OC)C1CCCC(Cl)C1 + [H] (hydrogen atom) | 98.8 |
| C-H | COP(=O)(OC)[C]1CCCC(Cl)C1 + [H] (hydrogen atom) | 95.4 |
| C-H | COP(=O)(OC)C1[CH]CCC(Cl)C1 + [H] (hydrogen atom) | 99.7 |
| C-H | COP(=O)(OC)C1C[CH]CC(Cl)C1 + [H] (hydrogen atom) | 99.7 |
| C-H | COP(=O)(OC)C1CC[CH]C(Cl)C1 + [H] (hydrogen atom) | 98.5 |
| C-H | COP(=O)(OC)C1CCC[C](Cl)C1 + [H] (hydrogen atom) | 97.3 |
| C-H | COP(=O)(OC)C1[CH]C(Cl)CCC1 + [H] (hydrogen atom) | 98.9 |

CSCC(=O)C=C(O)B(O)O:

| bond | radicals formed | enthalpy of homolysis (kcal/mol) |
| --- | --- | --- |
| C-S | [CH3] (methyl radical) + O=C(C=C(O)B(O)O)C[S] | 75.4 |
| C-S | C[S] + [CH2]C(=O)C=C(O)B(O)O | 66.9 |
| C-C | [CH2]SC + O=[C]C=C(O)B(O)O | 80.2 |
| C-C | CSC[C]=O + [CH]=C(O)B(O)O | 106.2 |
| C-O | CSCC(=O)C=[C]B(O)O + [OH] (hydroxyl radical) | 111.7 |
| B-O | CSCC(=O)C=C(O)[B]O + [OH] (hydroxyl radical) | 152.0 |
| C-H | [CH2]SCC(=O)C=C(O)B(O)O + [H] (hydrogen atom) | 94.5 |
| C-H | CS[CH]C(=O)C=C(O)B(O)O + [H] (hydrogen atom) | 84.2 |
| C-H | CSCC(=O)[C]=C(O)B(O)O + [H] (hydrogen atom) | 115.8 |
| O-H | CSCC(=O)C=C([O])B(O)O + [H] (hydrogen atom) | 95.9 |
| O-H | CSCC(=O)C=C(O)B([O])O + [H] (hydrogen atom) | 118.0 |